Enthalpies of isomers, calculated (gas phase, 298.15 K)

C12H15NOSi (±3 kJ/mol):

isomer	enthalpy above the lowest of these (kJ/mol)
C[Si](C)(C)O/C=C\c1ccc(C#N)cc1	0.0
C[Si](C)(C)c1ccnc2cccc(O)c12	36.1
C[Si](C)(C)[C@@H]1O[C@H]1c1ccc(C#N)cc1	176.1

C5H10O (±1.2 kJ/mol):

isomer	enthalpy above the lowest of these (kJ/mol)
CC[C@@H](C)C=O	0.0
C/C=C(\O)CC	20.6
C[C@@H]1C[C@H]1CO	76.6

C9H12F3N5O6S (±1.4 kJ/mol):

isomer	enthalpy above the lowest of these (kJ/mol)
N#C[C@@]1(CO)N[C@@](CO)(C(=O)[C@H](NN)OC(F)(F)F)[C@H]([N+](=O)[O-])S1	0.0
N#C[C@@]1(CO)N[C@@](CO)(C(=O)[C@@H](NN)OC(F)(F)F)[C@H]([N+](=O)[O-])S1	3.8
N#C[C@@]1(CO)N[C@@](CO)(C(=O)[C@H](NN)OC(F)(F)F)[C@@H]([N+](=O)[O-])S1	4.1
N#C[C@@]1(CO)N[C@](CO)(C(=O)[C@@H](NN)OC(F)(F)F)[C@@H]([N+](=O)[O-])S1	10.3